**Calculated vibrations of C#C[C@H]1C[C@H]2NCCC[C@H]2C[C@@H]2CNCSCC[C@@H]21, C16H26N2S (isolated molecules, harmonic)**

Vibrational wavenumbers, cm⁻¹: 36, 67, 75, 100, 121, 129, 158, 175, 183, 218, 239, 251, 283, 305, 318, 327, 341, 366, 388, 410, 422, 447, 456, 494, 504, 525, 564, 578, 596, 635, 639, 649, 653, 670, 708, 758, 786, 798, 852, 862, 873, 885, 890, 926, 928, 945, 980, 992, 1007, 1022, 1025, 1050, 1056, 1065, 1076, 1087, 1104, 1127, 1138, 1150, 1170, 1179, 1188, 1189, 1200, 1207, 1212, 1231, 1257, 1272, 1286, 1288, 1299, 1307, 1318, 1323, 1330, 1341, 1344, 1346, 1363, 1370, 1378, 1386, 1389, 1394, 1397, 1407, 1412, 1423, 1424, 1462, 1479, 1485, 1486, 1489, 1492, 1498, 1506, 1511, 1517, 1520, 2164, 2945, 2999, 3005, 3006, 3015, 3023, 3026, 3032, 3036, 3039, 3041, 3045, 3050, 3051, 3053, 3066, 3071, 3082, 3086, 3087, 3092, 3109, 3110, 3460, 3526, 3560
Zero-point energy: 10.989 eV
Entropy at 298.15 K (vibrations below 60 cm^-1 counted as 60): 557.3 J/(mol K)
Rotational constants (GHz): 0.597, 0.226, 0.182